Calculated geometry (gas phase, Å, at the energy minimum)

25
C10H14O
H 2.81 0.31 1.36
C 1.07 0.03 2.45
H 0.25 -0.17 -1.81
H -1.74 0.99 -2.90
H -0.57 1.88 -0.73
H 2.27 -1.12 -0.51
C -2.43 0.56 -2.17
H -2.76 1.37 -1.52
H -3.30 0.15 -2.68
H 1.84 1.40 -0.56
C 0.19 -1.44 -0.07
H 1.28 2.22 0.89
C 1.21 1.29 0.32
C -1.78 -0.52 -1.35
C 0.48 -0.04 3.50
H -0.88 1.00 0.76
H 1.99 -2.02 0.97
C 1.63 -1.19 0.37
H -0.04 -0.11 4.42
O -2.38 -1.53 -1.05
C 1.76 0.12 1.16
H 0.12 -2.36 -0.65
C -0.23 1.04 -0.12
C -0.35 -0.28 -0.89
H -0.45 -1.57 0.81
SMILES: C#C[C@H]1CC[C@@H](C(C)=O)CC1

33
C15H18
H -0.23 1.67 -0.88
C -0.46 0.96 -1.68
H -0.10 -1.08 -2.20
H -0.82 -0.80 2.00
H 5.03 -0.91 2.21
C -2.91 3.37 -2.47
H -3.76 0.33 -0.83
H 1.08 -2.55 2.08
H -0.31 -2.08 -0.04
C 3.10 -1.86 2.19
C -2.50 2.27 -2.22
H 4.14 1.27 1.45
H -2.20 0.27 -2.73
H 1.73 1.54 1.00
H -3.29 4.34 -2.69
C -2.68 0.37 -0.65
C 0.06 -0.43 -1.34
C -0.63 -1.04 -0.12
C -2.15 -1.02 -0.32
C 3.97 -0.79 2.01
H -2.40 -1.70 -1.15
C 1.23 -0.49 1.50
C -1.98 0.94 -1.89
H -2.53 1.05 0.19
C 2.11 0.58 1.33
H 1.14 -0.39 -1.18
H -0.50 0.71 1.17
H -2.65 -1.41 0.57
H 0.02 1.34 -2.58
C -0.23 -0.35 1.20
C 3.47 0.43 1.58
C 1.75 -1.71 1.94
H 3.48 -2.82 2.53
SMILES: C#C[C@H]1CC[C@@H](Cc2ccccc2)CC1